Computed bond lengths and angles (isolated molecules, atoms numbered as in the SMILES, hydrogens last):

CCOC[Si](C)(C)[C@]1(C(C)(C)C)[C@H]2SCC[C@@H](OC)[C@H]2SC[C@H]1N:

| bond | length (Å) |
| --- | --- |
| C1-C2 | 1.510 |
| C2-O3 | 1.417 |
| O3-C4 | 1.420 |
| C4-Si5 | 1.901 |
| Si5-C6 | 1.876 |
| Si5-C7 | 1.874 |
| Si5-C8 | 1.962 |
| C8-C9 | 1.593 |
| C9-C10 | 1.541 |
| C9-C11 | 1.540 |
| C9-C12 | 1.540 |
| C8-C13 | 1.581 |
| C13-S14 | 1.848 |
| S14-C15 | 1.803 |
| C15-C16 | 1.519 |
| C16-C17 | 1.519 |
| C17-O18 | 1.418 |
| O18-C19 | 1.410 |
| C17-C20 | 1.526 |
| C20-S21 | 1.825 |
| S21-C22 | 1.806 |
| C22-C23 | 1.534 |
| C23-N24 | 1.465 |
| C23-C8 | 1.575 |
| C20-C13 | 1.539 |

| angle | value (degrees) |
| --- | --- |
| C1-C2-O3 | 108.5 |
| C2-O3-C4 | 112.1 |
| O3-C4-Si5 | 111.4 |
| C4-Si5-C6 | 100.7 |
| C4-Si5-C7 | 100.5 |
| C4-Si5-C8 | 114.7 |
| C6-Si5-C7 | 109.6 |
| C6-Si5-C8 | 116.3 |
| C7-Si5-C8 | 113.3 |
| Si5-C8-C9 | 109.3 |
| Si5-C8-C13 | 107.2 |
| Si5-C8-C23 | 103.8 |
| C9-C8-C13 | 112.7 |
| C9-C8-C23 | 115.4 |

O/N=C/[C@H]1[C@@H](C(F)(F)F)CN[C@]23CC[C@@H]2SCC[C@@H]13:

| bond | length (Å) |
| --- | --- |
| O1-N2 | 1.402 |
| N2=C3 | 1.273 |
| C3-C4 | 1.496 |
| C4-C5 | 1.548 |
| C5-C6 | 1.510 |
| C6-F7 | 1.340 |
| C6-F8 | 1.338 |
| C6-F9 | 1.341 |
| C5-C10 | 1.547 |
| C10-N11 | 1.463 |
| N11-C12 | 1.465 |
| C12-C13 | 1.568 |
| C13-C14 | 1.567 |
| C14-C15 | 1.535 |
| C15-S16 | 1.796 |
| S16-C17 | 1.858 |
| C17-C18 | 1.555 |
| C18-C19 | 1.522 |
| C19-C4 | 1.529 |
| C15-C12 | 1.519 |
| C19-C12 | 1.530 |

| angle | value (degrees) |
| --- | --- |
| O1-N2-C3 | 110.6 |
| N2-C3-C4 | 118.3 |
| C3-C4-C5 | 114.9 |
| C3-C4-C19 | 112.1 |
| C5-C4-C19 | 104.2 |
| C4-C5-C6 | 112.9 |
| C4-C5-C10 | 114.0 |
| C6-C5-C10 | 110.4 |
| C5-C6-F7 | 112.7 |
| C5-C6-F8 | 111.8 |
| C5-C6-F9 | 111.1 |
| F7-C6-F8 | 107.1 |
| F7-C6-F9 | 106.8 |
| F8-C6-F9 | 107.1 |